Computed enthalpies of isomers of C16H29N3O2 (isolated molecules, 298.15 K, from a machine-learned potential, ±0.3 kcal/mol)

isomer: enthalpy above the lowest of these (kcal/mol)
- CC(=O)[C@H]1N[C@H](NC[C@H]2CCC[C@@H]3CNCC[C@H]32)CCO1: 7.2
- CC(=O)[C@H]1N[C@H](NC[C@@H]2CCC[C@H]3CNCC[C@@H]32)CCO1: 3.6
- CC(=O)[C@H]1N[C@H](NC[C@@H]2CCC[C@@H]3CNCC[C@H]23)CCO1: 3.3
- CC(=O)[C@H]1N[C@H](NC[C@@H]2CCC[C@H]3CNCC[C@H]32)CCO1: 0.0